## Reaction enthalpies from bond strengths, computed (isolated molecules, 298.15 K, bond dissociation enthalpies in kcal/mol, ±0.6 kcal/mol)

O=[N+]([O-])c1cc(S)cc(Cl)c1 + CCl → C + O=[N+]([O-])c1cc(Cl)cc(S)c1Cl: ΔH 2.5 kcal/mol
  broken: H-C in O=[N+]([O-])c1cc(S)cc(Cl)c1 116.2, C-Cl in CCl 83.6
  formed: H-C in C 104.7, C-Cl in O=[N+]([O-])c1cc(Cl)cc(S)c1Cl 92.6